## Heats of reaction, computed (gas phase, 298.15 K, from a machine-learned potential, ±0.03 eV)

reaction,ΔH (eV)
ON=Cn1cnnc1 + ClCl (chlorine) = ON=Cn1cnnc1Cl + Cl (hydrogen chloride),-1.116
ON=Cn1cnnc1 + [H][H] (hydrogen) = ONCn1cnnc1,-0.704
OCC1CCC(F)C1 = C=C1CCC(F)C1 + O (water),0.310
OCC1CCC(F)C1 + ClCl (chlorine) = OCC1CC(F)C(Cl)C1 + Cl (hydrogen chloride),-1.297
O=C(C=CO)Cc1cccs1 + CO (methanol) = COC(O)(C=CO)Cc1cccs1,-0.109
O=C(C=CO)Cc1cccs1 + Cl (hydrogen chloride) = O=C(Cc1cccs1)C(Cl)CO,0.041
C#Cc1ccc2c(C#N)c[nH]c2c1 + [H][H] (hydrogen) = C=Cc1ccc2c(C#N)c[nH]c2c1,-1.779
C#Cc1ccc2c(C#N)c[nH]c2c1 + C (methane) = C#C (acetylene) + Cc1ccc2c(C#N)c[nH]c2c1,0.343